Conformers of CO[C@]1(N(C)CC=O)CO[C@](C)([N+](=O)[O-])N1 (computed, isolated molecules, atoms numbered as in the SMILES, hydrogens last, machine-learned potential, ±0.4 kJ/mol):

conformer: shape, relative energy (kJ/mol)
1: C1-O2-C3-N4 -61°; O2-C3-N4-C5 -63°; C3-N4-C6-C7 -85°; N4-C6-C7-O8 -2°; O10-C11-N13-O14 -164°, 0.0
2: C1-O2-C3-N4 -64°; O2-C3-N4-C5 -177°; C3-N4-C6-C7 -73°; N4-C6-C7-O8 4°; O10-C11-N13-O14 17°, 2.4
3: C1-O2-C3-N4 59°; O2-C3-N4-C5 54°; C3-N4-C6-C7 159°; N4-C6-C7-O8 148°; O10-C11-N13-O14 -165°, 4.6
4: C1-O2-C3-N4 75°; O2-C3-N4-C5 162°; C3-N4-C6-C7 63°; N4-C6-C7-O8 -5°; O10-C11-N13-O14 1°; hydrogen bond N16-H···O8 2.17 Å, 7.9
5: C1-O2-C3-N4 59°; O2-C3-N4-C5 -176°; C3-N4-C6-C7 67°; N4-C6-C7-O8 -138°; O10-C11-N13-O14 -165°, 13.3